Geometry and vibrations, computed (gas phase, Å, at the energy minimum):

CC(C)(C)/C=C\C=N\CCl, C8H14ClN

Harmonic vibrations (cm^-1): 31, 49, 73, 157, 205, 218, 243, 278, 290, 304, 312, 358, 392, 396, 420, 542, 557, 680, 709, 760, 803, 904, 918, 946, 960, 964, 1014, 1037, 1038, 1051, 1060, 1134, 1241, 1242, 1243, 1262, 1308, 1343, 1371, 1398, 1404, 1427, 1458, 1478, 1488, 1492, 1499, 1512, 1516, 1530, 1669, 1709, 3025, 3027, 3033, 3096, 3102, 3103, 3108, 3109, 3112, 3118, 3118, 3156, 3167, 3176
Zero-point energy: 5.632 eV
Entropy at 298.15 K (vibrations below 60 cm^-1 counted as 60): 447.2 J/(mol K)
Rotational constants (GHz): 2.123, 0.475, 0.425

24
C8H14ClN
H -0.5689 1.9616 -1.2871
H -0.5183 -1.6569 0.0850
H -3.1338 0.7907 1.0449
H 4.6054 -0.5415 1.3053
C 1.0960 0.9479 -0.6531
C -1.0628 -0.9117 0.6641
C -0.2380 1.0951 -0.7197
Cl 3.1363 -2.3677 1.4502
C 1.8769 -0.0885 0.0089
H -3.1720 -0.6107 -1.0130
C -1.4063 0.3159 -0.1714
H 1.7067 1.6884 -1.1555
H -1.7175 -0.8260 -1.9970
H 1.3846 -0.8949 0.5391
C -2.2621 -0.1236 -1.3661
H -2.5228 2.1633 0.1160
H -0.4757 -0.6510 1.5444
H -2.5504 0.7322 -1.9774
C -2.2279 1.2838 0.6897
N 3.1498 -0.0324 -0.0507
C 3.9662 -1.0157 0.5669
H -1.6549 1.6171 1.5552
H -1.9880 -1.3750 1.0094
H 4.5774 -1.5005 -0.1881

CC(C)(C)/C=C/C=N/OC(F)(F)F, C8H12F3NO

Harmonic vibrations (cm^-1): 26, 48, 63, 77, 136, 166, 200, 212, 235, 279, 300, 302, 322, 355, 359, 412, 444, 446, 494, 521, 554, 626, 648, 714, 784, 862, 898, 949, 949, 962, 964, 969, 1000, 1016, 1051, 1054, 1176, 1230, 1242, 1244, 1265, 1288, 1298, 1316, 1339, 1383, 1399, 1405, 1430, 1487, 1492, 1495, 1511, 1511, 1526, 1650, 1702, 3028, 3029, 3034, 3105, 3108, 3110, 3112, 3114, 3116, 3118, 3135, 3199
Zero-point energy: 5.331 eV
Entropy at 298.15 K (vibrations below 60 cm^-1 counted as 60): 492.8 J/(mol K)
Rotational constants (GHz): 2.413, 0.224, 0.223

25
C8H12F3NO
H -3.8368 0.8705 -0.1727
C 5.0017 0.1233 1.3270
H 0.3784 -0.8849 0.9734
F 6.1023 0.7758 0.9934
N 2.7970 -0.0513 0.8513
C -2.7813 1.1419 -0.1337
C 1.8667 0.4273 0.1158
C -0.4787 0.3718 -0.5074
F 5.1994 -1.1742 1.1364
H -3.3413 -0.8307 -1.9217
H -3.2109 -1.4722 0.5085
H -1.9211 -0.8585 1.5419
H -1.5644 -2.0676 0.3009
H 2.0750 1.2190 -0.5989
H -2.6154 1.9576 -0.8382
O 4.0108 0.6209 0.5411
C -1.9137 -0.0719 -0.4832
H -1.6985 -1.4414 -2.1579
H -2.5561 1.5052 0.8688
H -2.1060 0.2110 -2.6326
H -0.2549 1.1633 -1.2197
C -2.2847 -0.5637 -1.8860
C -2.1601 -1.1836 0.5291
F 4.7684 0.3116 2.6193
C 0.5242 -0.0992 0.2449

CC(C)(C)/C=C/C=N\OC(F)(F)F, C8H12F3NO

Harmonic vibrations (cm^-1): 26, 33, 64, 87, 144, 164, 175, 201, 233, 281, 303, 323, 340, 343, 407, 413, 444, 444, 529, 567, 578, 630, 646, 748, 788, 864, 896, 935, 949, 951, 963, 964, 985, 1014, 1050, 1051, 1152, 1226, 1243, 1245, 1265, 1286, 1312, 1318, 1337, 1361, 1399, 1404, 1430, 1487, 1492, 1495, 1511, 1511, 1526, 1661, 1702, 3028, 3029, 3034, 3105, 3108, 3111, 3112, 3114, 3115, 3116, 3173, 3226
Zero-point energy: 5.342 eV
Entropy at 298.15 K (vibrations below 60 cm^-1 counted as 60): 489.9 J/(mol K)
Rotational constants (GHz): 1.930, 0.268, 0.259

25
C8H12F3NO
H 0.6567 1.7251 -0.8065
C -1.1557 1.5843 1.0501
H 3.0009 0.9693 -1.3196
H 3.3612 -0.7392 -1.5803
C -3.2625 0.2087 3.3139
H 1.1483 -1.8959 0.2477
H 1.5844 -0.8775 -3.3288
N -2.0508 1.5571 1.9654
F -2.8651 0.8499 4.4045
C 2.7438 -0.0444 -1.0102
H -0.1134 -1.9968 -0.9874
F -3.4785 -1.0601 3.6220
O -2.3191 0.2076 2.3368
H -0.0808 -0.4023 -2.9699
C 0.4542 0.6945 -0.5214
H 1.1829 0.8262 -3.0980
C 1.2600 -0.3357 -1.2592
F -4.4056 0.7514 2.9181
C 0.9351 -1.7553 -0.8121
H -0.9171 2.5925 0.7324
H 2.9894 -0.1525 0.0459
H -0.7116 -0.5264 0.7574
C -0.4639 0.4710 0.4287
C 0.9656 -0.1864 -2.7556
H 1.5417 -2.4651 -1.3740

CC(C)(C)/C=C\C=N/OC(F)(F)F, C8H12F3NO

Harmonic vibrations (cm^-1): 21, 30, 52, 88, 119, 169, 220, 221, 249, 266, 290, 356, 373, 383, 411, 420, 441, 452, 539, 597, 610, 633, 684, 745, 772, 812, 886, 910, 932, 948, 960, 966, 982, 1028, 1050, 1051, 1118, 1238, 1242, 1245, 1256, 1283, 1292, 1350, 1354, 1400, 1405, 1425, 1453, 1488, 1492, 1500, 1512, 1518, 1532, 1639, 1697, 3029, 3030, 3034, 3106, 3107, 3112, 3113, 3115, 3119, 3121, 3209, 3248
Zero-point energy: 5.359 eV
Entropy at 298.15 K (vibrations below 60 cm^-1 counted as 60): 486.2 J/(mol K)
Rotational constants (GHz): 2.220, 0.262, 0.258

25
C8H12F3NO
H 2.5223 -2.0198 -1.1877
F -1.7625 4.9935 -0.2453
H 0.2014 -2.3552 1.7377
H -1.1124 -1.1396 -1.5694
H 1.3106 -1.4139 -2.3219
H -1.0752 -2.8116 -1.0269
H -1.6670 0.5046 -0.3601
F -0.3777 5.3537 1.3635
C -0.9752 1.2352 0.0251
H 1.0162 1.7196 0.6581
H -1.5698 -1.5532 0.0967
F -2.2682 4.3988 1.7506
N -1.5421 2.3739 0.1898
C 0.8242 -2.6157 0.8820
C -1.2703 4.5028 0.8838
H 2.0739 -0.2887 0.4274
C 1.4688 -2.0674 -1.4641
C 1.0210 -0.2905 0.1564
H 1.8676 -2.5838 1.1967
H 1.2423 -3.0910 -1.7642
C 0.5714 -1.6576 -0.2895
O -0.6156 3.3263 0.7002
H 0.5899 -3.6381 0.5833
C 0.4119 0.9005 0.2975
C -0.8855 -1.7828 -0.7196

CC(C)(C)/C=C/C=N/Oc1ccccc1, C13H17NO

Harmonic vibrations (cm^-1): 18, 29, 50, 75, 111, 152, 191, 207, 233, 236, 277, 297, 302, 332, 354, 360, 400, 417, 442, 488, 511, 522, 588, 623, 648, 702, 764, 782, 840, 852, 859, 910, 945, 948, 959, 961, 964, 981, 993, 997, 1012, 1018, 1045, 1050, 1053, 1098, 1169, 1171, 1183, 1230, 1244, 1254, 1291, 1314, 1323, 1337, 1350, 1377, 1398, 1403, 1428, 1486, 1491, 1492, 1494, 1510, 1511, 1526, 1527, 1634, 1644, 1655, 1700, 3026, 3028, 3033, 3103, 3106, 3110, 3110, 3113, 3114, 3117, 3124, 3184, 3191, 3193, 3203, 3212, 3247
Zero-point energy: 7.374 eV
Entropy at 298.15 K (vibrations below 60 cm^-1 counted as 60): 515.1 J/(mol K)
Rotational constants (GHz): 2.239, 0.170, 0.163

32
C13H17NO
H 2.9489 3.9024 0.6253
H 1.3716 5.2736 -0.7826
C 0.8626 3.4763 0.3138
H -0.2779 4.7114 -1.0665
C 0.0459 -3.9130 -0.2058
H -3.0006 -6.2315 -0.7817
O -1.5273 -2.0441 -0.3173
H 0.4972 3.6419 2.4501
C 0.2460 1.0163 0.0972
C -0.0744 2.3166 0.1238
C -0.8759 -6.1378 -0.4715
H -0.7345 -7.2077 -0.5167
C -0.7575 -0.0089 -0.0967
H 2.4232 2.3894 1.3633
C 0.2084 -5.2951 -0.2653
C -1.2302 -3.3867 -0.3566
H -3.3078 -3.7717 -0.6762
H 2.6646 2.4862 -0.3862
C 2.3090 3.0305 0.4889
H -1.1200 2.5886 -0.0052
H 1.0814 3.8655 -1.8135
C -2.3290 -4.2152 -0.5638
H 1.0334 5.1441 1.6847
N -0.4012 -1.2391 -0.1187
C -2.1467 -5.5890 -0.6203
H -0.6239 4.5790 1.4571
H 1.2658 0.6766 0.2186
H -1.8017 0.2674 -0.2223
C 0.4136 4.2563 1.5538
H 0.8854 -3.2579 -0.0466
C 0.7519 4.3858 -0.9144
H 1.1995 -5.7104 -0.1485

CC(C)(C)/C=C\C=N/Oc1ccccc1, C13H17NO

Harmonic vibrations (cm^-1): 16, 19, 60, 66, 109, 141, 202, 206, 234, 242, 246, 282, 296, 359, 379, 403, 405, 417, 431, 510, 527, 605, 621, 633, 702, 731, 760, 764, 780, 840, 876, 911, 919, 921, 949, 950, 958, 964, 981, 997, 1008, 1017, 1045, 1054, 1057, 1098, 1122, 1170, 1181, 1237, 1248, 1253, 1267, 1316, 1330, 1340, 1350, 1403, 1404, 1427, 1444, 1487, 1491, 1491, 1492, 1510, 1512, 1523, 1527, 1621, 1644, 1652, 1682, 3028, 3034, 3037, 3105, 3107, 3108, 3113, 3127, 3130, 3137, 3183, 3190, 3202, 3209, 3211, 3218, 3248
Zero-point energy: 7.389 eV
Entropy at 298.15 K (vibrations below 60 cm^-1 counted as 60): 513.5 J/(mol K)
Rotational constants (GHz): 2.238, 0.196, 0.187

32
C13H17NO
N 0.8110 -1.0454 -0.0806
C 3.6530 -0.1252 -2.0322
H -2.9309 -0.8907 0.3513
H -4.1922 2.6324 0.3509
C -1.6678 1.6375 0.4107
C 3.1161 -2.2000 -0.9072
H 5.4909 -0.0906 -3.1214
H -1.7591 -0.1530 2.5794
H 0.1882 1.5421 -0.5334
H 2.4478 -2.7764 -0.2904
C -3.5659 -0.0132 0.4518
H 3.3773 0.8920 -2.2714
H -1.9760 1.5020 3.1370
C -0.2361 -0.4002 0.2943
H -3.4019 3.1306 1.8511
H -1.7246 2.6814 0.1184
H -3.3375 0.3761 3.1607
C 4.8323 -0.6838 -2.5030
O 1.6669 -0.2302 -0.8232
C -0.5525 0.9916 0.0266
H -4.4642 -0.3079 0.9962
C 4.3039 -2.7436 -1.3904
C -2.8653 1.1315 1.1919
H -3.8617 0.3012 -0.5490
H -0.9100 -1.0194 0.8674
H 6.0828 -2.4321 -2.5526
H -4.7338 1.9717 1.8967
C 2.8035 -0.8882 -1.2373
C -2.4544 0.6837 2.5989
C 5.1648 -1.9976 -2.1849
C -3.8580 2.2879 1.3302
H 4.5532 -3.7643 -1.1362